# Heats of reaction (calculated, gas phase, 298.15 K, from a machine-learned potential, ±0.6 kcal/mol)

reaction: type | reaction enthalpy (kcal/mol) | Gibbs energy of reaction (kcal/mol)
COC(=O)C(N)C(C)(O)C#N = COC(=O)C(N)C(C)=O + hydrogen cyanide, C#N: reverse of the addition of hydrogen cyanide to the carbonyl group | 13.1 | 1.1